**Electron affinities of radicals (calculated, isolated molecules, 298.15 K, ±0.6 kcal/mol)**

radical: anion; electron affinity (kcal/mol)
- [CH2]C(=O)ON1CCOC(S(C)(=O)=O)C1: [CH2-]C(=O)ON1CCOC(S(C)(=O)=O)C1; 54.8
- CC(=O)ON1CCO[C](S(C)(=O)=O)C1: CC(=O)ON1CCO[C-](S(C)(=O)=O)C1; 51.1
- [CH2]S(=O)(=O)C1CN(OC(C)=O)CCO1: [CH2-]S(=O)(=O)C1CN(OC(C)=O)CCO1; 58.4
- [CH2]C(=O)c1cccc(Cl)c1C(C)=O: [CH2-]C(=O)c1cccc(Cl)c1C(C)=O; 59.7
- [CH2]C(=O)c1c(Cl)cccc1C(C)=O: [CH2-]C(=O)c1c(Cl)cccc1C(C)=O; 57.2
- C=C[N]c1ccncn1: C=C[N-]c1ccncn1; 57.6